Proton affinities, computed (isolated molecules, 298.15 K, ±2 kJ/mol)

C#CCSC(=O)CCC

{"ion_formed": "C#CCSC(=[OH+])CCC", "atom": "O", "proton_affinity_kj_per_mol": 839}
{"ion_formed": "C#CC[SH+]C(=O)CCC", "atom": "S", "proton_affinity_kj_per_mol": 794}

C#CCSC(=O)CS(C)(=O)=O

{"ion_formed": "C#CCSC(=[OH+])CS(C)(=O)=O", "atom": "O", "proton_affinity_kj_per_mol": 839}
{"ion_formed": "C#CCSC(=O)CS(C)(=O)=[OH+]", "atom": "O", "proton_affinity_kj_per_mol": 831}
{"ion_formed": "C#CC[SH+]C(=O)CS(C)(=O)=O", "atom": "S", "proton_affinity_kj_per_mol": 779}

C#CCSC(C)=O

{"ion_formed": "C#CCSC(C)=[OH+]", "atom": "O", "proton_affinity_kj_per_mol": 826}
{"ion_formed": "C#CC[SH+]C(C)=O", "atom": "S", "proton_affinity_kj_per_mol": 780}

C=CCC(=O)SCC1CO1

{"ion_formed": "C=CCC(=[OH+])SCC1CO1", "atom": "O", "proton_affinity_kj_per_mol": 876}
{"ion_formed": "C=CCC(=O)[SH+]CC1CO1", "atom": "S", "proton_affinity_kj_per_mol": 813}